## Enthalpies of homolysis, calculated (gas phase, 298.15 K, ±0.6 kcal/mol)

### CC(=O)Oc1cc(C(C)(C)C)ccc1N(C)C

| bond | radicals formed | enthalpy of homolysis (kcal/mol) |
| --- | --- | --- |
| C-H | CC(=O)Oc1[c]c(C(C)(C)C)ccc1N(C)C + hydrogen atom, [H] | 113.1 |
| C-H | CC(=O)Oc1cc(C(C)(C)C)c[c]c1N(C)C + hydrogen atom, [H] | 112.1 |
| C-H | CC(=O)Oc1cc(C(C)(C)C)[c]cc1N(C)C + hydrogen atom, [H] | 111.4 |
| C-H | [CH2]C(C)(C)c1ccc(N(C)C)c(OC(C)=O)c1 + hydrogen atom, [H] | 102.1 |
| C-H | [CH2]C(=O)Oc1cc(C(C)(C)C)ccc1N(C)C + hydrogen atom, [H] | 99.7 |
| C-C | CC(=O)Oc1c[c]ccc1N(C)C + tert-butyl radical, C[C](C)C | 99.4 |
| C-O | CC([O])=O + CN(C)c1[c]cc(C(C)(C)C)cc1 | 98.2 |
| C-N | CC(=O)Oc1[c]ccc(C(C)(C)C)c1 + C[N]C | 95.2 |
| C-C | methyl radical, [CH3] + CN(C)c1ccc(C(C)(C)C)cc1O[C]=O | 92.7 |
| C-H | [CH2]N(C)c1ccc(C(C)(C)C)cc1OC(C)=O + hydrogen atom, [H] | 91.6 |
| C-C | C[C](C)c1ccc(N(C)C)c(OC(C)=O)c1 + methyl radical, [CH3] | 75.7 |
| C-O | acetyl radical, C[C]=O + CN(C)c1ccc(C(C)(C)C)cc1[O] | 68.5 |
| C-N | C[N]c1ccc(C(C)(C)C)cc1OC(C)=O + methyl radical, [CH3] | 68.3 |

### CC(=O)Oc1cc(C(C)C)ccc1C(C)(C)C

| bond | radicals formed | enthalpy of homolysis (kcal/mol) |
| --- | --- | --- |
| C-H | CC(=O)Oc1[c]c(C(C)C)ccc1C(C)(C)C + hydrogen atom, [H] | 112.8 |
| C-H | CC(=O)Oc1cc(C(C)C)[c]cc1C(C)(C)C + hydrogen atom, [H] | 112.5 |
| C-H | CC(=O)Oc1cc(C(C)C)c[c]c1C(C)(C)C + hydrogen atom, [H] | 110.7 |
| C-C | CC(=O)Oc1c[c]ccc1C(C)(C)C + isopropyl radical, C[CH]C | 101.8 |
| C-H | [CH2]C(C)c1ccc(C(C)(C)C)c(OC(C)=O)c1 + hydrogen atom, [H] | 101.5 |
| C-H | [CH2]C(C)(C)c1ccc(C(C)C)cc1OC(C)=O + hydrogen atom, [H] | 100.9 |
| C-C | CC(=O)Oc1[c]ccc(C(C)C)c1 + tert-butyl radical, C[C](C)C | 98.6 |
| C-H | [CH2]C(=O)Oc1cc(C(C)C)ccc1C(C)(C)C + hydrogen atom, [H] | 98.5 |
| C-O | CC([O])=O + CC(C)c1c[c]c(C(C)(C)C)cc1 | 97.5 |
| C-C | methyl radical, [CH3] + CC(C)c1ccc(C(C)(C)C)c(O[C]=O)c1 | 92.9 |
| C-H | C[C](C)c1ccc(C(C)(C)C)c(OC(C)=O)c1 + hydrogen atom, [H] | 86.9 |
| C-C | C[C](C)c1ccc(C(C)C)cc1OC(C)=O + methyl radical, [CH3] | 76.7 |
| C-C | C[CH]c1ccc(C(C)(C)C)c(OC(C)=O)c1 + methyl radical, [CH3] | 76.7 |
| C-O | acetyl radical, C[C]=O + CC(C)c1ccc(C(C)(C)C)c([O])c1 | 73.5 |

### CC(=O)Oc1cc(C(N)=O)ccc1C

| bond | radicals formed | enthalpy of homolysis (kcal/mol) |
| --- | --- | --- |
| C-H | CC(=O)Oc1cc(C(N)=O)c[c]c1C + hydrogen atom, [H] | 113.0 |
| C-H | CC(=O)Oc1cc(C(N)=O)[c]cc1C + hydrogen atom, [H] | 111.4 |
| C-H | CC(=O)Oc1[c]c(C(N)=O)ccc1C + hydrogen atom, [H] | 111.0 |
| N-H | CC(=O)Oc1cc(C([NH])=O)ccc1C + hydrogen atom, [H] | 110.4 |
| C-C | CC(=O)Oc1[c]ccc(C(N)=O)c1 + methyl radical, [CH3] | 105.9 |
| C-C | CC(=O)Oc1c[c]ccc1C + N[C]=O | 101.3 |
| C-O | CC([O])=O + Cc1[c]cc(C(N)=O)cc1 | 101.0 |
| C-H | [CH2]C(=O)Oc1cc(C(N)=O)ccc1C + hydrogen atom, [H] | 98.6 |
| C-N | CC(=O)Oc1cc([C]=O)ccc1C + amino radical, [NH2] | 98.1 |
| C-C | methyl radical, [CH3] + Cc1ccc(C(N)=O)cc1O[C]=O | 94.1 |
| C-H | [CH2]c1ccc(C(N)=O)cc1OC(C)=O + hydrogen atom, [H] | 90.0 |
| C-O | acetyl radical, C[C]=O + Cc1ccc(C(N)=O)cc1[O] | 75.4 |